Conformers, calculated (isolated molecules, atoms numbered as in the SMILES, hydrogens last, ±0.1 kcal/mol):

NC(=O)/C=C/[C@H](C=O)C(F)F:

conformer,shape,energy above the lowest (kcal/mol)
1,H12-N1-C2-O3 170°; N1-C2-C4-C5 175°; C4-C5-C6-C7 -113°; C5-C6-C7-O8 -101°; C5-C6-C9-F10 -174°,0.00
2,H12-N1-C2-O3 8°; N1-C2-C4-C5 175°; C4-C5-C6-C7 -119°; C5-C6-C7-O8 -144°; C5-C6-C9-F10 51°,0.36
3,H12-N1-C2-O3 176°; N1-C2-C4-C5 179°; C4-C5-C6-C7 130°; C5-C6-C7-O8 -145°; C5-C6-C9-F10 -64°,0.53
4,H12-N1-C2-O3 8°; N1-C2-C4-C5 -25°; C4-C5-C6-C7 -126°; C5-C6-C7-O8 7°; C5-C6-C9-F10 66°,0.56
5,H12-N1-C2-O3 -176°; N1-C2-C4-C5 -178°; C4-C5-C6-C7 -111°; C5-C6-C7-O8 109°; C5-C6-C9-F10 176°,0.83

18
NC(=O)/C=C/[C@H](C=O)C(F)F conformer 1, 0.00 kcal/mol
N 0.9958 2.3240 2.5105
C 0.1077 1.9227 1.5607
O -0.9326 2.5123 1.3435
C 0.5283 0.7149 0.7941
C -0.2978 0.1743 -0.1001
C 0.0417 -1.0202 -0.9393
C 0.1258 -0.5583 -2.3869
O -0.7526 -0.7290 -3.1919
C -0.9865 -2.1225 -0.7966
F -0.5561 -3.2191 -1.4682
F -1.0963 -2.4724 0.5102
H 1.7728 1.7497 2.7733
H 0.7263 3.0800 3.1131
H 1.5029 0.2825 0.9877
H -1.2646 0.6434 -0.2518
H 1.0120 -1.4231 -0.6412
H 1.0441 -0.0059 -2.6461
H -1.9711 -1.8533 -1.1712

18
NC(=O)/C=C/[C@H](C=O)C(F)F conformer 2, 0.36 kcal/mol
N -2.7073 2.3052 -0.0459
C -1.6877 1.7057 0.6291
O -1.3791 2.0172 1.7622
C -1.0029 0.6192 -0.1286
C 0.0759 0.0265 0.3799
C 0.8122 -1.0824 -0.3044
C 0.7931 -2.3550 0.5326
O 1.7169 -3.1245 0.5973
C 2.2390 -0.7070 -0.6551
F 2.8642 -0.1976 0.4341
F 2.2293 0.2628 -1.6058
H -3.1314 3.1119 0.3746
H -2.8416 2.1482 -1.0260
H -1.3913 0.3350 -1.0998
H 0.4345 0.3580 1.3472
H 0.3059 -1.3300 -1.2431
H -0.1500 -2.5442 1.0717
H 2.8205 -1.5490 -1.0200

18
NC(=O)/C=C/[C@H](C=O)C(F)F conformer 3, 0.53 kcal/mol
N -2.7831 -1.5914 1.1792
C -2.3328 -0.5519 0.4294
O -3.0794 0.1734 -0.2008
C -0.8523 -0.3759 0.4565
C -0.3071 0.6025 -0.2630
C 1.1463 0.9535 -0.3726
C 1.5531 1.0737 -1.8344
O 2.6299 0.7408 -2.2568
C 2.1220 0.0669 0.3690
F 1.8976 0.1475 1.7088
F 1.9585 -1.2323 0.0139
H -2.1550 -2.2150 1.6468
H -3.7667 -1.7879 1.1806
H -0.2590 -1.0456 1.0622
H -0.9896 1.2233 -0.8355
H 1.2733 1.9648 0.0372
H 0.7885 1.5146 -2.4960
H 3.1558 0.3390 0.1755

18
NC(=O)/C=C/[C@H](C=O)C(F)F conformer 4, 0.56 kcal/mol
N 1.4250 -2.3668 1.3423
C 2.0559 -1.1675 1.1911
O 3.2527 -1.0253 1.3561
C 1.2060 -0.0238 0.7615
C 0.0688 -0.1445 0.0767
C -0.7368 1.0254 -0.3899
C -2.1839 0.9283 0.0725
O -2.5671 0.0803 0.8373
C -0.6904 1.1552 -1.9025
F -1.3190 0.0945 -2.4713
F -1.3579 2.2726 -2.2919
H 1.9782 -3.1116 1.7272
H 0.4340 -2.3952 1.4945
H 1.6194 0.9471 1.0026
H -0.3145 -1.1212 -0.1910
H -0.3258 1.9573 0.0092
H -2.8674 1.6918 -0.3274
H 0.3226 1.2034 -2.2972

NC(=O)/C=C\[C@H](C=O)C(F)F:

conformer,shape,energy above the lowest (kcal/mol)
1,H12-N1-C2-O3 4°; N1-C2-C4-C5 169°; C4-C5-C6-C7 -156°; C5-C6-C7-O8 11°; C5-C6-C9-F10 65°,0.00
2,H12-N1-C2-O3 -171°; N1-C2-C4-C5 -167°; C4-C5-C6-C7 48°; C5-C6-C7-O8 42°; C5-C6-C9-F10 -59°,1.11
3,H12-N1-C2-O3 174°; N1-C2-C4-C5 -177°; C4-C5-C6-C7 -62°; C5-C6-C7-O8 -45°; C5-C6-C9-F10 -59°,1.22

18
NC(=O)/C=C\[C@H](C=O)C(F)F conformer 1, 0.00 kcal/mol
N 1.2031 2.2518 -2.0554
C 0.5232 1.4646 -1.1827
O -0.4797 1.8560 -0.6050
C 1.0899 0.1031 -1.0121
C 0.7116 -0.7524 -0.0567
C -0.3438 -0.5133 0.9807
C -0.1264 -1.3778 2.2081
O 0.8792 -2.0153 2.3995
C -1.7338 -0.7485 0.4149
F -1.8805 -2.0633 0.0900
F -2.6679 -0.4726 1.3626
H 0.8991 3.2012 -2.1700
H 2.0773 1.9663 -2.4504
H 1.8711 -0.1985 -1.6983
H 1.2028 -1.7146 -0.0036
H -0.3416 0.5315 1.2999
H -0.9470 -1.3759 2.9406
H -1.9367 -0.1423 -0.4621

18
NC(=O)/C=C\[C@H](C=O)C(F)F conformer 2, 1.11 kcal/mol
N 2.5110 -1.2861 -0.9936
C 1.4647 -0.6320 -0.4328
O 1.5717 0.5043 0.0062
C 0.2057 -1.4134 -0.3670
C -0.9873 -0.8848 -0.0804
C -1.2770 0.5622 0.2169
C -0.6636 1.5296 -0.7920
O -0.6810 1.3123 -1.9764
C -0.9156 0.9192 1.6445
F -1.6281 0.1337 2.4972
F -1.2877 2.2053 1.8886
H 2.3818 -2.1558 -1.4733
H 3.3575 -0.7690 -1.1466
H 0.2686 -2.4741 -0.5731
H -1.8350 -1.5550 -0.0520
H -2.3577 0.7194 0.1473
H -0.2688 2.4697 -0.3837
H 0.1407 0.8145 1.8701

18
NC(=O)/C=C\[C@H](C=O)C(F)F conformer 3, 1.22 kcal/mol
N -1.6562 1.1614 -2.5828
C -1.1676 0.6649 -1.4192
O -1.8606 0.5592 -0.4180
C 0.2543 0.2506 -1.4639
C 0.8793 -0.3101 -0.4256
C 0.2566 -0.6110 0.9099
C -0.2309 0.6506 1.6207
O 0.4431 1.6486 1.6735
C 1.2720 -1.2780 1.8127
F 1.7102 -2.4344 1.2498
F 0.6851 -1.6043 2.9929
H -1.0659 1.3223 -3.3751
H -2.5948 1.5155 -2.5893
H 0.8025 0.4142 -2.3824
H 1.9204 -0.5801 -0.5515
H -0.5853 -1.2944 0.7960
H -1.2002 0.5763 2.1278
H 2.1381 -0.6514 2.0245

NC(=O)/C=C/[C@H](C=O)[C@H]1CO1:

conformer,shape,energy above the lowest (kcal/mol)
1,H12-N1-C2-O3 -174°; N1-C2-C4-C5 -179°; C4-C5-C6-C7 135°; C5-C6-C7-O8 -132°; C5-C6-C9-C10 -142°,0.00
2,H12-N1-C2-O3 -170°; N1-C2-C4-C5 -176°; C4-C5-C6-C7 -106°; C5-C6-C7-O8 122°; C5-C6-C9-C10 -21°,0.65
3,H12-N1-C2-O3 170°; N1-C2-C4-C5 176°; C4-C5-C6-C7 -116°; C5-C6-C7-O8 -120°; C5-C6-C9-C10 -148°,0.84
4,H12-N1-C2-O3 173°; N1-C2-C4-C5 -179°; C4-C5-C6-C7 -96°; C5-C6-C7-O8 -135°; C5-C6-C9-C10 -29°,1.29
5,H12-N1-C2-O3 160°; N1-C2-C4-C5 -21°; C4-C5-C6-C7 -133°; C5-C6-C7-O8 -26°; C5-C6-C9-C10 81°,1.29

NC(=O)/C=C\[C@H](C=O)[C@H]1CO1:

conformer,shape,energy above the lowest (kcal/mol)
1,H12-N1-C2-O3 167°; N1-C2-C4-C5 -42°; C4-C5-C6-C7 -134°; C5-C6-C7-O8 -123°; C5-C6-C9-C10 -142°; hydrogen bond N1-H···O11 2.00 Å,0.00
2,H12-N1-C2-O3 6°; N1-C2-C4-C5 168°; C4-C5-C6-C7 -156°; C5-C6-C7-O8 -23°; C5-C6-C9-C10 79°,0.08
3,H12-N1-C2-O3 -170°; N1-C2-C4-C5 -165°; C4-C5-C6-C7 -85°; C5-C6-C7-O8 -119°; C5-C6-C9-C10 -142°,0.10
4,H12-N1-C2-O3 171°; N1-C2-C4-C5 168°; C4-C5-C6-C7 -145°; C5-C6-C7-O8 6°; C5-C6-C9-C10 -30°,0.52
5,H12-N1-C2-O3 -167°; N1-C2-C4-C5 39°; C4-C5-C6-C7 -96°; C5-C6-C7-O8 85°; C5-C6-C9-C10 -25°; hydrogen bond N1-H···O8 2.03 Å,0.81

NC(=O)/C=C\[C@H](C=O)[C@@H]1CO1:

conformer,shape,energy above the lowest (kcal/mol)
1,H12-N1-C2-O3 7°; N1-C2-C4-C5 168°; C4-C5-C6-C7 -141°; C5-C6-C7-O8 2°; C5-C6-C9-C10 -101°,0.00
2,H12-N1-C2-O3 6°; N1-C2-C4-C5 -46°; C4-C5-C6-C7 -136°; C5-C6-C7-O8 -122°; C5-C6-C9-C10 11°; hydrogen bond N1-H···O11 1.97 Å,0.28
3,H12-N1-C2-O3 -171°; N1-C2-C4-C5 -168°; C4-C5-C6-C7 -79°; C5-C6-C7-O8 -124°; C5-C6-C9-C10 42°,1.11
4,H12-N1-C2-O3 -167°; N1-C2-C4-C5 45°; C4-C5-C6-C7 -97°; C5-C6-C7-O8 53°; C5-C6-C9-C10 -100°; hydrogen bond N1-H···O8 2.04 Å,1.30

NC(=O)/C=C/[C@H](C=O)c1ccc(Cl)cc1:

conformer,shape,energy above the lowest (kcal/mol)
1,H16-N1-C2-O3 7°; N1-C2-C4-C5 176°; C4-C5-C6-C7 133°; C5-C6-C7-O8 -6°; C5-C6-C9-C10 -105°,0.00
2,H16-N1-C2-O3 -9°; N1-C2-C4-C5 25°; C4-C5-C6-C7 134°; C5-C6-C7-O8 -2°; C5-C6-C9-C10 -106°,0.42
3,H16-N1-C2-O3 -175°; N1-C2-C4-C5 -180°; C4-C5-C6-C7 -113°; C5-C6-C7-O8 118°; C5-C6-C9-C10 -131°,0.61
4,H16-N1-C2-O3 -9°; N1-C2-C4-C5 -176°; C4-C5-C6-C7 -121°; C5-C6-C7-O8 -6°; C5-C6-C9-C10 -111°,0.67
5,H16-N1-C2-O3 159°; N1-C2-C4-C5 -24°; C4-C5-C6-C7 -124°; C5-C6-C7-O8 -7°; C5-C6-C9-C10 -105°,0.73